**Acidities (computed, gas phase, 298.15 K, ±0.5 kcal/mol)**

**CC(=O)OC1CCC(S(C)(=O)=O)C1**

| ion formed | atom | deprotonation enthalpy (kcal/mol) |
| --- | --- | --- |
| [CH2-]C(=O)OC1CCC(S(C)(=O)=O)C1 | C | 362.1 |
| [CH2-]S(=O)(=O)C1CCC(OC(C)=O)C1 | C | 362.6 |
| CC(=O)OC1CC[C-](S(C)(=O)=O)C1 | C | 367.0 |

**CC(C)(C)C1CCC(C(N)=O)C1**

| ion formed | atom | deprotonation enthalpy (kcal/mol) |
| --- | --- | --- |
| CC(C)(C)C1CCC(C([NH-])=O)C1 | N | 358.3 |
| CC(C)(C)C1CC[C-](C(N)=O)C1 | C | 374.0 |

**CC(C)(C)C1CCC(C=O)C1**

| ion formed | atom | deprotonation enthalpy (kcal/mol) |
| --- | --- | --- |
| CC(C)(C)C1CC[C-](C=O)C1 | C | 364.3 |

**CC(C)C1CCC(C(N)=O)C1**

| ion formed | atom | deprotonation enthalpy (kcal/mol) |
| --- | --- | --- |
| CC(C)C1CCC(C([NH-])=O)C1 | N | 359.1 |
| CC(C)C1CC[C-](C(N)=O)C1 | C | 373.8 |